## Bond dissociation enthalpies, computed (isolated molecules, 298.15 K, some bonds left out, ±1.9 kJ/mol)

### O=C(OCS)C(O)Br

bond: radicals formed; bond dissociation enthalpy (kJ/mol)
C-O: O=[C]C(O)Br + [O]CS; 423.4
C-S: [CH2]OC(=O)C(O)Br + [SH] (sulfanyl radical); 313.2
C-C: O=[C]OCS + O[CH]Br; 373.5
C-O: O=C([CH]Br)OCS + [OH] (hydroxyl radical); 382.3
C-Br: O=C([CH]O)OCS + [Br] (bromine atom); 230.2
C-H: O=C(O[CH]S)C(O)Br + [H] (hydrogen atom); 407.6
S-H: O=C(OC[S])C(O)Br + [H] (hydrogen atom); 367.8
C-H: O=C(OCS)[C](O)Br + [H] (hydrogen atom); 368.8
O-H: [O]C(Br)C(=O)OCS + [H] (hydrogen atom); 464.7

### O=C(OCS)C(O)Cl

C-O: O=[C]C(O)Cl + [O]CS; 424.0
C-S: [CH2]OC(=O)C(O)Cl + [SH] (sulfanyl radical); 313.1
C-C: O=[C]OCS + O[CH]Cl; 368.7
C-O: O=C([CH]Cl)OCS + [OH] (hydroxyl radical); 378.0
C-Cl: O=C([CH]O)OCS + [Cl] (chlorine atom); 288.1
C-H: O=C(O[CH]S)C(O)Cl + [H] (hydrogen atom); 407.6
S-H: O=C(OC[S])C(O)Cl + [H] (hydrogen atom); 367.8
C-H: O=C(OCS)[C](O)Cl + [H] (hydrogen atom); 362.7
O-H: [O]C(Cl)C(=O)OCS + [H] (hydrogen atom); 464.8

### O=C(OCS)C(O)F

C-O: O=[C]C(O)F + [O]CS; 422.1
C-S: [CH2]OC(=O)C(O)F + [SH] (sulfanyl radical); 312.9
C-C: O=[C]OCS + O[CH]F; 379.3
C-O: O=C([CH]F)OCS + [OH] (hydroxyl radical); 408.0
C-F: O=C([CH]O)OCS + [F] (fluorine atom); 425.7
C-H: O=C(O[CH]S)C(O)F + [H] (hydrogen atom); 409.8
S-H: O=C(OC[S])C(O)F + [H] (hydrogen atom); 367.7
C-H: O=C(OCS)[C](O)F + [H] (hydrogen atom); 380.3
O-H: [O]C(F)C(=O)OCS + [H] (hydrogen atom); 455.2

### O=C(OCS)C(O)S

C-O: O=[C]C(O)S + [O]CS; 419.4
C-S: [CH2]OC(=O)C(O)S + [SH] (sulfanyl radical); 312.7
C-C: O=[C]OCS + O[CH]S; 358.4
C-O: O=C([CH]S)OCS + [OH] (hydroxyl radical); 333.0
C-S: O=C([CH]O)OCS + [SH] (sulfanyl radical); 245.2
C-H: O=C(O[CH]S)C(O)S + [H] (hydrogen atom); 408.1
S-H: O=C(OC[S])C(O)S + [H] (hydrogen atom); 367.0
C-H: O=C(OCS)[C](O)S + [H] (hydrogen atom); 350.3
O-H: [O]C(S)C(=O)OCS + [H] (hydrogen atom); 446.3
S-H: O=C(OCS)C(O)[S] + [H] (hydrogen atom); 370.2

### O=CC(O)C(=O)OCF

C-C: [CH]=O (formyl radical) + O=C([CH]O)OCF; 271.6
C-O: O=C[CH]C(=O)OCF + [OH] (hydroxyl radical); 355.0
C-C: O=C[CH]O + O=[C]OCF; 289.9
C-O: O=[C]C(O)C=O + [O]CF; 390.1
C-O: [O]C(=O)C(O)C=O + [CH2]F; 397.1
C-F: [CH2]OC(=O)C(O)C=O + [F] (fluorine atom); 480.2
C-H: O=[C]C(O)C(=O)OCF + [H] (hydrogen atom); 379.8
C-H: O=C[C](O)C(=O)OCF + [H] (hydrogen atom); 316.9
O-H: [O]C(C=O)C(=O)OCF + [H] (hydrogen atom); 459.1
C-H: O=CC(O)C(=O)O[CH]F + [H] (hydrogen atom); 427.6

### O=CCOC(=O)C(O)S

C-C: [CH]=O (formyl radical) + [CH2]OC(=O)C(O)S; 339.8
C-O: [O]CC=O + O=[C]C(O)S; 422.1
C-C: O=[C]OCC=O + O[CH]S; 363.0
C-O: O=CCOC(=O)[CH]S + [OH] (hydroxyl radical); 334.8
C-S: O=CCOC(=O)[CH]O + [SH] (sulfanyl radical); 246.9
C-H: O=[C]COC(=O)C(O)S + [H] (hydrogen atom); 375.6
C-H: O=C[CH]OC(=O)C(O)S + [H] (hydrogen atom); 378.5
C-H: O=CCOC(=O)[C](O)S + [H] (hydrogen atom); 341.5
O-H: [O]C(S)C(=O)OCC=O + [H] (hydrogen atom); 447.0
S-H: O=CCOC(=O)C(O)[S] + [H] (hydrogen atom); 371.1